Calculated proton affinities (isolated molecules, 298.15 K, from a machine-learned potential, ±2 kJ/mol):

**NC(=O)CC(=O)NCc1ccc(C(F)(F)F)cc1**

| ion formed | atom | proton affinity (kJ/mol) |
| --- | --- | --- |
| NC(=O)CC(=[OH+])NCc1ccc(C(F)(F)F)cc1 | O | 916 |

**NC(=O)CC(=O)NCc1ccccc1**

| ion formed | atom | proton affinity (kJ/mol) |
| --- | --- | --- |
| NC(=O)CC(=[OH+])NCc1ccccc1 | O | 936 |

**NC(=O)CNC(=O)CBr**

| ion formed | atom | proton affinity (kJ/mol) |
| --- | --- | --- |
| NC(=[OH+])CNC(=O)CBr | O | 902 |
| NC(=O)CNC(=[OH+])CBr | O | 892 |

**NC(=O)CNC(=O)CC(F)(F)F**

| ion formed | atom | proton affinity (kJ/mol) |
| --- | --- | --- |
| NC(=O)CNC(=[OH+])CC(F)(F)F | O | 897 |
| NC(=[OH+])CNC(=O)CC(F)(F)F | O | 896 |

**NC(=O)CNC(=O)CC1CC1**

| ion formed | atom | proton affinity (kJ/mol) |
| --- | --- | --- |
| NC(=O)CNC(=[OH+])CC1CC1 | O | 926 |

**NC(=O)CNC(=O)CCc1ccccc1**

| ion formed | atom | proton affinity (kJ/mol) |
| --- | --- | --- |
| NC(=O)CNC(=[OH+])CCc1ccccc1 | O | 917 |